## Conformers, calculated (isolated molecules, atoms numbered as in the SMILES, hydrogens last, from a machine-learned potential, ±0.004 eV)

### FC(F)(F)[C@H]1C[C@H](Cl)CC[C@H]1Br

{"conformer": "1", "shape": "F1-C2-C5-C6 -172°; C2 on C5 equatorial; Cl8 on C7 axial; Br12 on C11 axial", "energy_above_the_lowest_ev": 0.000}
{"conformer": "2", "shape": "F1-C2-C5-C6 -75°; C2 on C5 axial; Cl8 on C7 equatorial; Br12 on C11 equatorial", "energy_above_the_lowest_ev": 0.186}
{"conformer": "3", "shape": "F1-C2-C5-C6 62°", "energy_above_the_lowest_ev": 0.317}

### FC(F)(F)[C@H]1C[C@H](Cl)CC[C@@H]1Br

{"conformer": "1", "shape": "F1-C2-C5-C6 -63°; C2 on C5 axial; Cl8 on C7 equatorial; Br12 on C11 axial", "energy_above_the_lowest_ev": 0.000}
{"conformer": "2", "shape": "F1-C2-C5-C6 47°; C2 on C5 equatorial; Cl8 on C7 axial; Br12 on C11 equatorial", "energy_above_the_lowest_ev": 0.030}
{"conformer": "3", "shape": "F1-C2-C5-C6 -59°", "energy_above_the_lowest_ev": 0.203}

### FC(F)(F)[C@H]1C[C@@H](Cl)CC[C@@H]1Br

{"conformer": "1", "shape": "F1-C2-C5-C6 -72°; C2 on C5 equatorial; Cl8 on C7 equatorial; Br12 on C11 equatorial", "energy_above_the_lowest_ev": 0.000}
{"conformer": "2", "shape": "F1-C2-C5-C6 -80°; C2 on C5 axial; Cl8 on C7 axial; Br12 on C11 axial", "energy_above_the_lowest_ev": 0.073}
{"conformer": "3", "shape": "F1-C2-C5-C6 55°", "energy_above_the_lowest_ev": 0.135}
{"conformer": "4", "shape": "F1-C2-C5-C6 -75°", "energy_above_the_lowest_ev": 0.270}
{"conformer": "5", "shape": "F1-C2-C5-C6 170°", "energy_above_the_lowest_ev": 0.273}

### FC(F)(F)[C@H]1CC[C@H](Br)[C@H](S)C1

{"conformer": "1", "shape": "F1-C2-C5-C6 178°; C8-C10-S11-H20 59°; C2 on C5 equatorial; Br9 on C8 equatorial; S11 on C10 axial", "energy_above_the_lowest_ev": 0.000}
{"conformer": "2", "shape": "F1-C2-C5-C6 57°; C8-C10-S11-H20 -62°; C2 on C5 axial; Br9 on C8 axial; S11 on C10 equatorial", "energy_above_the_lowest_ev": 0.031}
{"conformer": "3", "shape": "F1-C2-C5-C6 179°; C8-C10-S11-H20 -161°; C2 on C5 equatorial; Br9 on C8 equatorial; S11 on C10 axial", "energy_above_the_lowest_ev": 0.062}
{"conformer": "4", "shape": "F1-C2-C5-C6 176°; C8-C10-S11-H20 154°; C2 on C5 axial; Br9 on C8 axial; S11 on C10 equatorial", "energy_above_the_lowest_ev": 0.083}
{"conformer": "5", "shape": "F1-C2-C5-C6 57°; C8-C10-S11-H20 60°; C2 on C5 axial; Br9 on C8 axial; S11 on C10 equatorial", "energy_above_the_lowest_ev": 0.120}

### FC(F)(F)[C@H]1CC[C@@H](Br)[C@H](S)C1

{"conformer": "1", "shape": "F1-C2-C5-C6 58°; C8-C10-S11-H20 69°; C2 on C5 equatorial; Br9 on C8 axial; S11 on C10 axial", "energy_above_the_lowest_ev": 0.000}
{"conformer": "2", "shape": "F1-C2-C5-C6 178°; C8-C10-S11-H20 -67°; C2 on C5 equatorial; Br9 on C8 axial; S11 on C10 axial", "energy_above_the_lowest_ev": 0.018}
{"conformer": "3", "shape": "F1-C2-C5-C6 56°; C8-C10-S11-H20 62°; C2 on C5 axial; Br9 on C8 equatorial; S11 on C10 equatorial", "energy_above_the_lowest_ev": 0.078}
{"conformer": "4", "shape": "F1-C2-C5-C6 56°; C8-C10-S11-H20 -69°; C2 on C5 axial; Br9 on C8 equatorial; S11 on C10 equatorial", "energy_above_the_lowest_ev": 0.143}
{"conformer": "5", "shape": "F1-C2-C5-C6 53°; C8-C10-S11-H20 59°", "energy_above_the_lowest_ev": 0.230}

### FC(F)(F)[C@H]1CC[C@@H](Br)[C@@H](S)C1

{"conformer": "1", "shape": "F1-C2-C5-C6 58°; C8-C10-S11-H20 63°; C2 on C5 equatorial; Br9 on C8 axial; S11 on C10 equatorial", "energy_above_the_lowest_ev": 0.000}
{"conformer": "2", "shape": "F1-C2-C5-C6 -62°; C8-C10-S11-H20 -157°; C2 on C5 equatorial; Br9 on C8 axial; S11 on C10 equatorial", "energy_above_the_lowest_ev": 0.057}
{"conformer": "3", "shape": "F1-C2-C5-C6 177°; C8-C10-S11-H20 -55°; C2 on C5 equatorial; Br9 on C8 axial; S11 on C10 equatorial", "energy_above_the_lowest_ev": 0.087}
{"conformer": "4", "shape": "F1-C2-C5-C6 -59°; C8-C10-S11-H20 -59°", "energy_above_the_lowest_ev": 0.289}
{"conformer": "5", "shape": "F1-C2-C5-C6 63°; C8-C10-S11-H20 64°", "energy_above_the_lowest_ev": 0.323}